Binding of pairs of molecules (calculated, gas phase, best geometry found, against the relaxed molecules far apart, from a machine-learned potential, ±0.1 kcal/mol)

pair: binding energy (kcal/mol), closest contact
BC[Si](C)(C)C with CCl: 3.2, H···H 2.48 Å
C=C=CCO with CSC: 6.2, H···S 2.37 Å
CO[SiH2][C@@H]1CO1 with CC#N: 4.7, O···H 2.36 Å
CO[C@@](C)(O)[SiH3] with C: 1.8, H···H 2.43 Å
NCC(F)(F)F with Br: 6.9, N···H 1.76 Å
FCOCBr with CS: 2.4, F···H 2.52 Å

24
BC[Si](C)(C)C and CCl, binding energy 3.2 kcal/mol
B -0.9946 1.5006 -0.3077
C -1.5827 0.4459 0.6311
Si -0.3826 -1.0168 0.8057
C 1.2372 -0.4284 1.5203
C -1.1699 -2.2414 1.9764
C -0.1192 -1.8239 -0.8553
H -0.2927 2.3715 0.1125
H -1.1910 1.4545 -1.4853
H -1.7192 0.7940 1.6576
H -2.5044 -0.0125 0.2654
H 1.0811 0.0760 2.4753
H 1.9104 -1.2695 1.6948
H 1.7379 0.2707 0.8504
H -1.3613 -1.7894 2.9504
H -0.5171 -3.1023 2.1301
H -2.1194 -2.6081 1.5843
H -1.0681 -2.1471 -1.2866
H 0.3522 -1.1382 -1.5597
H 0.5201 -2.7034 -0.7613
C 1.5955 2.8120 -2.5340
Cl 2.0707 1.2163 -1.9062
H 1.4771 2.7304 -3.6078
H 0.6606 3.0909 -2.0626
H 2.3793 3.5182 -2.2879

20
C=C=CCO and CSC, binding energy 6.2 kcal/mol
C 0.6899 -2.5185 1.4229
C 0.5176 -1.2388 1.6312
C 0.3723 0.0447 1.8362
C 1.4462 1.0580 1.5406
O 0.9940 2.0627 0.6554
H 1.0908 -3.1591 2.1960
H 0.4318 -2.9696 0.4739
H -0.5631 0.4235 2.2329
H 2.3328 0.5488 1.1558
H 1.7236 1.5730 2.4594
H 0.8295 1.6477 -0.2030
C -0.4778 -0.9237 -1.8759
S -0.1471 0.8153 -2.1970
C -1.6858 1.5009 -1.5630
H -0.6632 -1.0829 -0.8155
H 0.4043 -1.4846 -2.1753
H -1.3310 -1.2595 -2.4617
H -1.6255 2.5817 -1.6613
H -2.5316 1.1332 -2.1398
H -1.8077 1.2474 -0.5118

20
CO[SiH2][C@@H]1CO1 and CC#N, binding energy 4.7 kcal/mol
C 0.3212 0.2372 2.3064
O -0.8347 1.0389 2.0912
Si -0.9397 2.2008 0.9584
C -1.1452 1.4491 -0.7382
C -1.4470 0.0153 -0.8737
O -0.1101 0.4747 -1.0637
H 1.2341 0.8104 2.1325
H 0.3065 -0.0974 3.3402
H 0.3139 -0.6294 1.6485
H 0.2861 3.0281 0.9467
H -2.1220 3.0192 1.2733
H -1.4130 2.0715 -1.5880
H -1.9347 -0.3312 -1.7758
H -1.5977 -0.5887 0.0116
C 1.7971 -1.9517 -1.8193
C 0.9703 -2.4403 -0.7223
N 0.3085 -2.8186 0.1463
H 1.5134 -0.9269 -2.0435
H 2.8449 -1.9858 -1.5338
H 1.6479 -2.5751 -2.6969